Calculated electron affinities of radicals (gas phase, 298.15 K, ±0.6 kcal/mol)

radical: anion, electron affinity (kcal/mol)
[O]CC=Cc1cccc(C2CC2)c1: [O-]CC=Cc1cccc(C2CC2)c1, 51.7
[O]CC=Cc1cccc(-c2ccccc2)c1: [O-]CC=Cc1cccc(-c2ccccc2)c1, 53.5
[O]CC=Cc1cccc(C(F)(F)F)c1: [O-]CC=Cc1cccc(C(F)(F)F)c1, 54.8
[O]Cc1cccc(C=CC[N+](=O)[O-])c1: O=[N+]([O-])CC=Cc1cccc(C[O-])c1, 56.1
[O]CC=Cc1cccc([N+](=O)[O-])c1: O=[N+]([O-])c1cccc(C=CC[O-])c1, 57.9
[O]CCC=Cc1cccc([N+](=O)[O-])c1: O=[N+]([O-])c1cccc(C=CCC[O-])c1, 59.0
O=[N+]([O-])c1cccc(C=CC[S])c1: O=[N+]([O-])c1cccc(C=CC[S-])c1, 61.1
[O]c1cccc(C=CC[N+](=O)[O-])c1: O=[N+]([O-])CC=Cc1cccc([O-])c1, 61.7
O=[N+]([O-])CC=Cc1cccc([S])c1: O=[N+]([O-])CC=Cc1cccc([S-])c1, 62.3